Electron affinities of radicals (computed, gas phase, 298.15 K, ±0.6 kcal/mol):

radical	anion	electron affinity (kcal/mol)
COC(=O)[C]1CCCC(c2ccccc2)C1	COC(=O)[C-]1CCCC(c2ccccc2)C1	36.4
COC(=O)[C]1CCCC([N+](=O)[O-])C1	COC(=O)[C-]1CCCC([N+](=O)[O-])C1	46.3